Computed geometry (gas phase, Å, at the energy minimum)

CC(=O)c1cnnc(CCCC2CC[C@H]3CCCC[C@@H]3CC2)c1, C20H30N2O:

53
C20H30N2O
C 6.4037 0.3042 2.2428
C 4.9321 0.6120 2.2650
O 4.4900 1.6643 1.8570
C 3.9962 -0.4257 2.8098
C 4.4181 -1.6647 3.2915
N 3.5883 -2.5863 3.7769
N 2.2836 -2.3392 3.8052
C 1.8044 -1.1727 3.3538
C 0.3111 -1.0314 3.3954
C -0.3711 -1.9407 2.3672
C 0.0457 -1.6638 0.9249
C -0.2342 -0.2476 0.4157
C -1.7142 0.1071 0.5864
C -2.2159 1.2973 -0.2341
C -2.7207 0.9290 -1.6306
C -3.5648 2.0640 -2.2118
C -4.1791 1.6928 -3.5556
C -3.1036 1.2622 -4.5442
C -2.2490 0.1432 -3.9622
C -1.6222 0.5370 -2.6245
C -0.6799 -0.5585 -2.1243
C 0.2756 -0.0928 -1.0226
C 2.6387 -0.1773 2.8479
H 6.7649 0.1078 3.2525
H 6.9357 1.1494 1.8195
H 6.5953 -0.5889 1.6478
H 5.4605 -1.9503 3.3005
H -0.0316 -1.3035 4.3936
H 0.0427 0.0121 3.2252
H -0.1226 -2.9732 2.6165
H -1.4519 -1.8394 2.4756
H 1.1148 -1.8698 0.8163
H -0.4686 -2.3755 0.2715
H 0.3451 0.4549 1.0248
H -2.3238 -0.7675 0.3338
H -1.9000 0.2988 1.6454
H -3.0500 1.7588 0.3002
H -1.4409 2.0674 -0.3076
H -3.3784 0.0555 -1.5146
H -2.9303 2.9493 -2.3316
H -4.3494 2.3335 -1.5011
H -4.7524 2.5309 -3.9550
H -4.8829 0.8676 -3.4097
H -3.5544 0.9460 -5.4861
H -2.4612 2.1187 -4.7710
H -2.8666 -0.7498 -3.8145
H -1.4599 -0.1329 -4.6653
H -1.0095 1.4329 -2.7998
H -1.2608 -1.4273 -1.7969
H -0.0887 -0.8977 -2.9781
H 1.2181 -0.6402 -1.0993
H 0.5244 0.9541 -1.2127
H 2.2492 0.7657 2.4904

Rotational constants (GHz): 0.515, 0.101, 0.093

CC(=O)c1cnnc(CCC[C@H]2CC[C@@H]3CCCC[C@@H]3CC2)c1, C20H30N2O:

53
C20H30N2O
C 1.3623 1.9422 -2.8770
C 2.8270 1.9067 -2.5309
O 3.6887 2.0334 -3.3740
C 3.2067 1.6994 -1.0963
C 4.5550 1.5722 -0.7466
N 4.9744 1.3828 0.4980
N 4.0805 1.2962 1.4861
C 2.7772 1.4048 1.2274
C 1.8605 1.2510 2.4070
C 1.9050 -0.1655 2.9926
C 1.6018 -1.2642 1.9759
C 0.2716 -1.1114 1.2371
C 0.1067 -2.1982 0.1722
C -0.7193 -1.7399 -1.0292
C -2.2362 -1.6614 -0.8415
C -2.9026 -1.1130 -2.1098
C -2.6928 0.3907 -2.2823
C -3.1685 1.1608 -1.0544
C -2.5040 0.6381 0.2163
C -2.7409 -0.8636 0.3721
C -2.2788 -1.4345 1.7151
C -0.8957 -1.0296 2.2286
C 2.2932 1.6171 -0.0682
H 0.8701 2.7695 -2.3648
H 1.2562 2.0623 -3.9499
H 0.8741 1.0206 -2.5579
H 5.3221 1.6273 -1.5053
H 2.1636 1.9617 3.1762
H 0.8439 1.5097 2.1049
H 1.2034 -0.2153 3.8270
H 2.9017 -0.3300 3.4026
H 2.4095 -1.2957 1.2386
H 1.6136 -2.2324 2.4853
H 0.3162 -0.1650 0.6899
H -0.3178 -3.1071 0.6091
H 1.1006 -2.4715 -0.1910
H -0.5405 -2.4211 -1.8656
H -0.3295 -0.7679 -1.3488
H -2.5844 -2.6907 -0.6978
H -3.9775 -1.3076 -2.0532
H -2.5304 -1.6483 -2.9864
H -1.6341 0.6040 -2.4545
H -3.2241 0.7353 -3.1709
H -2.9738 2.2278 -1.1762
H -4.2525 1.0458 -0.9592
H -1.4320 0.8525 0.1778
H -2.8952 1.1634 1.0914
H -3.8304 -0.9961 0.3535
H -2.3369 -2.5243 1.6519
H -3.0036 -1.1427 2.4796
H -0.9457 -0.0141 2.6303
H -0.6675 -1.6741 3.0834
H 1.2289 1.7098 -0.2383

Rotational constants (GHz): 0.348, 0.183, 0.138

C#Cc1c(C)nnc2nc(CNc3ccc4nc[nH]c4c3)nnc12, C16H12N8:

36
C16H12N8
C 2.1785 4.4743 2.1297
C 1.3853 3.9425 1.3928
C 0.4636 3.3563 0.4830
C 0.2556 3.8850 -0.7845
C 0.9852 5.0956 -1.2662
N -0.6247 3.3351 -1.6676
N -1.3249 2.2760 -1.3776
C -1.1650 1.7085 -0.1547
N -1.8999 0.5991 0.1061
C -1.6982 0.0697 1.2818
C -2.3856 -1.2153 1.6621
N -1.4494 -2.2872 1.9172
C -0.5889 -2.7105 0.8930
C 0.5413 -3.4775 1.2650
C 1.4203 -3.9860 0.3319
C 1.1724 -3.7265 -1.0188
N 1.8844 -4.1037 -2.1494
C 1.2170 -3.5835 -3.1410
N 0.1045 -2.8840 -2.7450
C 0.0543 -2.9631 -1.3724
C -0.8454 -2.4354 -0.4452
N -0.8505 0.5541 2.2634
N -0.1592 1.6146 2.0364
C -0.2865 2.2107 0.8082
H 2.8729 4.9258 2.7947
H 0.6602 5.3355 -2.2734
H 2.0606 4.9201 -1.2621
H 0.7944 5.9433 -0.6089
H -2.9638 -1.0548 2.5704
H -3.0739 -1.4917 0.8661
H -0.9727 -2.1786 2.7984
H 0.7029 -3.6714 2.3177
H 2.2774 -4.5707 0.6322
H 1.4814 -3.6727 -4.1813
H -0.5384 -2.3994 -3.3429
H -1.6853 -1.8342 -0.7593

Rotational constants (GHz): 0.393, 0.147, 0.130